## Computed conformers (gas phase, atoms numbered as in the SMILES, hydrogens last, ±0.1 kcal/mol)

### C1C[C@@H]2C[C@@H]3CSO[C@@H]3C[C@@H]2N1

{"conformer": "1", "shape": "differs in other angles", "relative_energy_kcal_per_mol": 0.00}
{"conformer": "2", "shape": "differs in other angles", "relative_energy_kcal_per_mol": 0.14}
{"conformer": "3", "shape": "differs in other angles", "relative_energy_kcal_per_mol": 0.21}
{"conformer": "4", "shape": "differs in other angles", "relative_energy_kcal_per_mol": 0.32}
{"conformer": "5", "shape": "C2 on C3 equatorial; C6 on C5 equatorial; O8 on C9 axial; N12 on C11 axial", "relative_energy_kcal_per_mol": 1.33}

### C1C[C@@H]2C[C@@H]3CSO[C@H]3C[C@@H]2N1

{"conformer": "1", "shape": "C2 on C3 equatorial; C6 on C5 equatorial; O8 on C9 equatorial; N12 on C11 axial", "relative_energy_kcal_per_mol": 0.00}
{"conformer": "2", "shape": "C2 on C3 equatorial; C6 on C5 equatorial; O8 on C9 equatorial; N12 on C11 axial", "relative_energy_kcal_per_mol": 1.06}
{"conformer": "3", "shape": "differs in other angles", "relative_energy_kcal_per_mol": 7.41}

### C1C[C@@H]2C[C@H]3CSO[C@@H]3C[C@@H]2N1

{"conformer": "1", "shape": "C2 on C3 axial; C6 on C5 equatorial; O8 on C9 equatorial; N12 on C11 equatorial", "relative_energy_kcal_per_mol": 0.00}
{"conformer": "2", "shape": "C2 on C3 axial; C6 on C5 equatorial; O8 on C9 equatorial; N12 on C11 equatorial", "relative_energy_kcal_per_mol": 0.16}
{"conformer": "3", "shape": "differs in other angles", "relative_energy_kcal_per_mol": 4.82}
{"conformer": "4", "shape": "differs in other angles", "relative_energy_kcal_per_mol": 5.89}

### C1CN[C@@H]2CNCO[C@H]2C1

{"conformer": "1", "shape": "C5 on C4 equatorial; O8 on C9 equatorial; N3 on C4 equatorial; C10 on C9 equatorial", "relative_energy_kcal_per_mol": 0.00}
{"conformer": "2", "shape": "differs in other angles", "relative_energy_kcal_per_mol": 3.15}
{"conformer": "3", "shape": "differs in other angles", "relative_energy_kcal_per_mol": 7.03}